# Electron affinities of radicals, calculated (isolated molecules, 298.15 K, ±3 kJ/mol)

radical	anion	electron affinity (kJ/mol)
C1=Cc2ccc(-c3ccccc3)cc2[N]1	c1ccc(-c2ccc3cc[n-]c3c2)cc1	249